Reaction energies (calculated, isolated molecules, 298.15 K, machine-learned potential, ±0.5 kcal/mol)

{"reaction": "C=C(CN)C(O)CO → C=C(CN)C1CO1 + O", "type": "reverse of the opening of the epoxide with water", "heat_of_reaction_kcal_per_mol": 25.6, "delta_g_kcal_per_mol": 13.6}
{"reaction": "NCC(Br)(CBr)C1CO1 → C=C(CN)C1CO1 + BrBr", "type": "reverse of the addition of bromine to the C=C bond", "heat_of_reaction_kcal_per_mol": 28.7, "delta_g_kcal_per_mol": 16.7}
{"reaction": "NCC(CBr)C1CO1 → C=C(CN)C1CO1 + Br", "type": "reverse of the addition of hydrogen bromide to the C=C bond", "heat_of_reaction_kcal_per_mol": 16.3, "delta_g_kcal_per_mol": 5.4}
{"reaction": "C=CC1CO1 + CCN → C=C(CN)C1CO1 + C", "type": "reverse of the exchange of groups with methane", "heat_of_reaction_kcal_per_mol": -5.2, "delta_g_kcal_per_mol": -3.2}
{"reaction": "CC(Br)(CN)C1CO1 → C=C(CN)C1CO1 + Br", "type": "reverse of the addition of hydrogen bromide to the C=C bond", "heat_of_reaction_kcal_per_mol": 19.1, "delta_g_kcal_per_mol": 7.7}
{"reaction": "C=C(C(N)Cl)C1CO1 + Cl → C=C(CN)C1CO1 + ClCl", "type": "reverse of the chlorination of a saturated carbon", "heat_of_reaction_kcal_per_mol": 33.9, "delta_g_kcal_per_mol": 33.0}
{"reaction": "C=C(CN)C1(Cl)CO1 + Cl → C=C(CN)C1CO1 + ClCl", "type": "reverse of the chlorination of a saturated carbon", "heat_of_reaction_kcal_per_mol": 30.9, "delta_g_kcal_per_mol": 30.0}
{"reaction": "NCC(CO)C1CO1 → C=C(CN)C1CO1 + O", "type": "reverse of the addition of water to the C=C bond", "heat_of_reaction_kcal_per_mol": 9.6, "delta_g_kcal_per_mol": -2.1}
{"reaction": "C=C(C(O)Cl)C1CO1 + Cl → C=C(CO)C1CO1 + ClCl", "type": "reverse of the chlorination of a saturated carbon", "heat_of_reaction_kcal_per_mol": 32.3, "delta_g_kcal_per_mol": 31.7}
{"reaction": "C=C(C=O)C1CO1 + [H][H] → C=C(CO)C1CO1", "type": "reverse of the loss of hydrogen from the alcohol", "heat_of_reaction_kcal_per_mol": -15.5, "delta_g_kcal_per_mol": -6.5}
{"reaction": "C=C(CO)C1(Cl)CO1 + Cl → C=C(CO)C1CO1 + ClCl", "type": "reverse of the chlorination of a saturated carbon", "heat_of_reaction_kcal_per_mol": 29.1, "delta_g_kcal_per_mol": 29.0}
{"reaction": "OCC(Br)(CBr)C1CO1 → C=C(CO)C1CO1 + BrBr", "type": "reverse of the addition of bromine to the C=C bond", "heat_of_reaction_kcal_per_mol": 26.6, "delta_g_kcal_per_mol": 15.0}
{"reaction": "C=C(C)C1CO1 + CO → C=C(CO)C1CO1 + C", "type": "reverse of the exchange of groups with methane", "heat_of_reaction_kcal_per_mol": -5.9, "delta_g_kcal_per_mol": -3.4}
{"reaction": "OCC1(C2CO2)CC=CCC1 → C=C(CO)C1CO1 + C=CC=C", "type": "reverse of the Diels-Alder reaction with 1,3-butadiene", "heat_of_reaction_kcal_per_mol": 40.0, "delta_g_kcal_per_mol": 24.6}
{"reaction": "C=CCO + CC1CO1 → C=C(CO)C1CO1 + C", "type": "reverse of the exchange of groups with methane", "heat_of_reaction_kcal_per_mol": -6.5, "delta_g_kcal_per_mol": -3.9}
{"reaction": "CC(Br)(CO)C1CO1 → C=C(CO)C1CO1 + Br", "type": "reverse of the addition of hydrogen bromide to the C=C bond", "heat_of_reaction_kcal_per_mol": 19.3, "delta_g_kcal_per_mol": 8.4}
{"reaction": "CC(F)(Cl)C1CO1 → C=C(F)C1CO1 + Cl", "type": "reverse of the addition of hydrogen chloride to the C=C bond", "heat_of_reaction_kcal_per_mol": 18.2, "delta_g_kcal_per_mol": 7.2}
{"reaction": "FC1(C2CO2)CC=CCC1 → C=C(F)C1CO1 + C=CC=C", "type": "reverse of the Diels-Alder reaction with 1,3-butadiene", "heat_of_reaction_kcal_per_mol": 42.8, "delta_g_kcal_per_mol": 27.7}
{"reaction": "CC(O)(F)C1CO1 → C=C(F)C1CO1 + O", "type": "reverse of the addition of water to the C=C bond", "heat_of_reaction_kcal_per_mol": 24.1, "delta_g_kcal_per_mol": 12.2}
{"reaction": "C=C(F)C(O)CO → C=C(F)C1CO1 + O", "type": "reverse of the opening of the epoxide with water", "heat_of_reaction_kcal_per_mol": 23.3, "delta_g_kcal_per_mol": 12.5}
{"reaction": "FC(CCl)C1CO1 → C=C(F)C1CO1 + Cl", "type": "reverse of the addition of hydrogen chloride to the C=C bond", "heat_of_reaction_kcal_per_mol": 12.5, "delta_g_kcal_per_mol": 1.9}
{"reaction": "FC(Br)(CBr)C1CO1 → C=C(F)C1CO1 + BrBr", "type": "reverse of the addition of bromine to the C=C bond", "heat_of_reaction_kcal_per_mol": 25.5, "delta_g_kcal_per_mol": 14.0}
{"reaction": "C=C(F)C1(Cl)CO1 + Cl → C=C(F)C1CO1 + ClCl", "type": "reverse of the chlorination of a saturated carbon", "heat_of_reaction_kcal_per_mol": 28.6, "delta_g_kcal_per_mol": 27.9}
{"reaction": "C=CF + CC1CO1 → C=C(F)C1CO1 + C", "type": "reverse of the exchange of groups with methane", "heat_of_reaction_kcal_per_mol": -5.2, "delta_g_kcal_per_mol": -3.3}
{"reaction": "C=C(N)C(O)CO → C=C(N)C1CO1 + O", "type": "reverse of the opening of the epoxide with water", "heat_of_reaction_kcal_per_mol": 21.8, "delta_g_kcal_per_mol": 10.8}
{"reaction": "CC(N)(Br)C1CO1 → C=C(N)C1CO1 + Br", "type": "reverse of the addition of hydrogen bromide to the C=C bond", "heat_of_reaction_kcal_per_mol": 17.5, "delta_g_kcal_per_mol": 6.8}
{"reaction": "NC(Br)(CBr)C1CO1 → C=C(N)C1CO1 + BrBr", "type": "reverse of the addition of bromine to the C=C bond", "heat_of_reaction_kcal_per_mol": 26.4, "delta_g_kcal_per_mol": 15.1}
{"reaction": "NC(CO)C1CO1 → C=C(N)C1CO1 + O", "type": "reverse of the addition of water to the C=C bond", "heat_of_reaction_kcal_per_mol": 2.7, "delta_g_kcal_per_mol": -8.3}
{"reaction": "CC(N)(Cl)C1CO1 → C=C(N)C1CO1 + Cl", "type": "reverse of the addition of hydrogen chloride to the C=C bond", "heat_of_reaction_kcal_per_mol": 15.6, "delta_g_kcal_per_mol": 4.8}
{"reaction": "C=CN + CC1CO1 → C=C(N)C1CO1 + C", "type": "reverse of the exchange of groups with methane", "heat_of_reaction_kcal_per_mol": -7.7, "delta_g_kcal_per_mol": -5.4}
{"reaction": "NC1(C2CO2)CC=CCC1 → C=C(N)C1CO1 + C=CC=C", "type": "reverse of the Diels-Alder reaction with 1,3-butadiene", "heat_of_reaction_kcal_per_mol": 34.7, "delta_g_kcal_per_mol": 19.8}
{"reaction": "NC(CBr)C1CO1 → C=C(N)C1CO1 + Br", "type": "reverse of the addition of hydrogen bromide to the C=C bond", "heat_of_reaction_kcal_per_mol": 9.9, "delta_g_kcal_per_mol": -0.5}
{"reaction": "CC(O)C1CO1 → C=C(O)C1CO1 + [H][H]", "type": "reverse of the hydrogenation of the C=C bond", "heat_of_reaction_kcal_per_mol": 26.2, "delta_g_kcal_per_mol": 17.7}
{"reaction": "OCC(O)C1CO1 → C=C(O)C1CO1 + O", "type": "reverse of the addition of water to the C=C bond", "heat_of_reaction_kcal_per_mol": 4.8, "delta_g_kcal_per_mol": -6.6}
{"reaction": "OC(Br)(CBr)C1CO1 → C=C(O)C1CO1 + BrBr", "type": "reverse of the addition of bromine to the C=C bond", "heat_of_reaction_kcal_per_mol": 26.5, "delta_g_kcal_per_mol": 15.2}
{"reaction": "OC(CCl)C1CO1 → C=C(O)C1CO1 + Cl", "type": "reverse of the addition of hydrogen chloride to the C=C bond", "heat_of_reaction_kcal_per_mol": 9.5, "delta_g_kcal_per_mol": -0.9}
{"reaction": "CC(O)(O)C1CO1 → C=C(O)C1CO1 + O", "type": "reverse of the addition of water to the C=C bond", "heat_of_reaction_kcal_per_mol": 17.0, "delta_g_kcal_per_mol": 5.7}
{"reaction": "OC(CBr)C1CO1 → C=C(O)C1CO1 + Br", "type": "reverse of the addition of hydrogen bromide to the C=C bond", "heat_of_reaction_kcal_per_mol": 11.4, "delta_g_kcal_per_mol": 1.0}
{"reaction": "C=C(O)C1(Cl)CO1 + Cl → C=C(O)C1CO1 + ClCl", "type": "reverse of the chlorination of a saturated carbon", "heat_of_reaction_kcal_per_mol": 28.4, "delta_g_kcal_per_mol": 27.7}
{"reaction": "OC1(C2CO2)CC=CCC1 → C=C(O)C1CO1 + C=CC=C", "type": "reverse of the Diels-Alder reaction with 1,3-butadiene", "heat_of_reaction_kcal_per_mol": 37.9, "delta_g_kcal_per_mol": 23.1}
{"reaction": "CC(S)(Cl)C1CO1 → C=C(S)C1CO1 + Cl", "type": "reverse of the addition of hydrogen chloride to the C=C bond", "heat_of_reaction_kcal_per_mol": 14.3, "delta_g_kcal_per_mol": 3.0}
{"reaction": "CC(S)(Br)C1CO1 → C=C(S)C1CO1 + Br", "type": "reverse of the addition of hydrogen bromide to the C=C bond", "heat_of_reaction_kcal_per_mol": 16.2, "delta_g_kcal_per_mol": 4.8}
{"reaction": "OCC(S)C1CO1 → C=C(S)C1CO1 + O", "type": "reverse of the addition of water to the C=C bond", "heat_of_reaction_kcal_per_mol": 8.6, "delta_g_kcal_per_mol": -3.2}
{"reaction": "C=C(S)C1(Cl)CO1 + Cl → C=C(S)C1CO1 + ClCl", "type": "reverse of the chlorination of a saturated carbon", "heat_of_reaction_kcal_per_mol": 29.9, "delta_g_kcal_per_mol": 29.0}
{"reaction": "SC(Br)(CBr)C1CO1 → C=C(S)C1CO1 + BrBr", "type": "reverse of the addition of bromine to the C=C bond", "heat_of_reaction_kcal_per_mol": 24.6, "delta_g_kcal_per_mol": 12.7}
{"reaction": "CC(S)C1CO1 → C=C(S)C1CO1 + [H][H]", "type": "reverse of the hydrogenation of the C=C bond", "heat_of_reaction_kcal_per_mol": 29.6, "delta_g_kcal_per_mol": 20.8}
{"reaction": "CC(O)(S)C1CO1 → C=C(S)C1CO1 + O", "type": "reverse of the addition of water to the C=C bond", "heat_of_reaction_kcal_per_mol": 14.6, "delta_g_kcal_per_mol": 2.8}
{"reaction": "SC(CBr)C1CO1 → C=C(S)C1CO1 + Br", "type": "reverse of the addition of hydrogen bromide to the C=C bond", "heat_of_reaction_kcal_per_mol": 15.6, "delta_g_kcal_per_mol": 4.6}
{"reaction": "CSC(C)(O)C1CO1 → C=C(SC)C1CO1 + O", "type": "reverse of the addition of water to the C=C bond", "heat_of_reaction_kcal_per_mol": 14.8, "delta_g_kcal_per_mol": 2.9}
{"reaction": "C=C(SC)C1(Cl)CO1 + Cl → C=C(SC)C1CO1 + ClCl", "type": "reverse of the chlorination of a saturated carbon", "heat_of_reaction_kcal_per_mol": 29.7, "delta_g_kcal_per_mol": 28.6}
{"reaction": "CSC(CO)C1CO1 → C=C(SC)C1CO1 + O", "type": "reverse of the addition of water to the C=C bond", "heat_of_reaction_kcal_per_mol": 8.0, "delta_g_kcal_per_mol": -3.2}
{"reaction": "C=C(SCCl)C1CO1 + Cl → C=C(SC)C1CO1 + ClCl", "type": "reverse of the chlorination of a saturated carbon", "heat_of_reaction_kcal_per_mol": 26.8, "delta_g_kcal_per_mol": 25.9}
{"reaction": "C=C(SC)C(O)CO → C=C(SC)C1CO1 + O", "type": "reverse of the opening of the epoxide with water", "heat_of_reaction_kcal_per_mol": 21.4, "delta_g_kcal_per_mol": 10.2}
{"reaction": "CSC(CCl)C1CO1 → C=C(SC)C1CO1 + Cl", "type": "reverse of the addition of hydrogen chloride to the C=C bond", "heat_of_reaction_kcal_per_mol": 12.0, "delta_g_kcal_per_mol": 1.0}
{"reaction": "C=C(C1CO1)S(C)=O + O → C=C(SC)C1CO1 + OO", "type": "reverse of the oxidation of the sulfur atom with hydrogen peroxide", "heat_of_reaction_kcal_per_mol": 51.5, "delta_g_kcal_per_mol": 49.5}
{"reaction": "C=C([SiH3])C(O)CO → C=C([SiH3])C1CO1 + O", "type": "reverse of the opening of the epoxide with water", "heat_of_reaction_kcal_per_mol": 22.4, "delta_g_kcal_per_mol": 11.0}
{"reaction": "C=C([SiH3])C1OC1Cl + Cl → C=C([SiH3])C1CO1 + ClCl", "type": "reverse of the chlorination of a saturated carbon", "heat_of_reaction_kcal_per_mol": 30.9, "delta_g_kcal_per_mol": 30.5}
{"reaction": "[SiH3]C(CCl)C1CO1 → C=C([SiH3])C1CO1 + Cl", "type": "reverse of the addition of hydrogen chloride to the C=C bond", "heat_of_reaction_kcal_per_mol": 12.7, "delta_g_kcal_per_mol": 1.6}
{"reaction": "CC([SiH3])C1CO1 → C=C([SiH3])C1CO1 + [H][H]", "type": "reverse of the hydrogenation of the C=C bond", "heat_of_reaction_kcal_per_mol": 28.8, "delta_g_kcal_per_mol": 20.2}
{"reaction": "[SiH3]C(Br)(CBr)C1CO1 → C=C([SiH3])C1CO1 + BrBr", "type": "reverse of the addition of bromine to the C=C bond", "heat_of_reaction_kcal_per_mol": 26.6, "delta_g_kcal_per_mol": 14.7}
{"reaction": "[SiH3]C1(C2CO2)CC=CCC1 → C=C([SiH3])C1CO1 + C=CC=C", "type": "reverse of the Diels-Alder reaction with 1,3-butadiene", "heat_of_reaction_kcal_per_mol": 37.0, "delta_g_kcal_per_mol": 21.4}
{"reaction": "[SiH3]C(CBr)C1CO1 → C=C([SiH3])C1CO1 + Br", "type": "reverse of the addition of hydrogen bromide to the C=C bond", "heat_of_reaction_kcal_per_mol": 15.3, "delta_g_kcal_per_mol": 4.5}
{"reaction": "CC(O)([SiH3])C1CO1 → C=C([SiH3])C1CO1 + O", "type": "reverse of the addition of water to the C=C bond", "heat_of_reaction_kcal_per_mol": 9.8, "delta_g_kcal_per_mol": -1.9}